# Effects of one substituent, computed (gas phase, 298.15 K, from a machine-learned potential, ±0.02 eV)

## Bond dissociation enthalpy

{"substituent": "dimethylamino", "molecule": "CN(C)CC(=O)C[N+](=O)[O-]", "product": "CN(C)[CH]C(=O)C[N+](=O)[O-] + [H]", "bond_dissociation_enthalpy_ev": 3.305}
{"substituent": "vinyl", "molecule": "C=CCC(=O)C[N+](=O)[O-]", "product": "C=C[CH]C(=O)C[N+](=O)[O-] + [H]", "bond_dissociation_enthalpy_ev": 3.470}
{"substituent": "ethynyl", "molecule": "C#CCC(=O)C[N+](=O)[O-]", "product": "C#C[CH]C(=O)C[N+](=O)[O-] + [H]", "bond_dissociation_enthalpy_ev": 3.652}
{"substituent": "cyclopropyl", "molecule": "O=C(CC1CC1)C[N+](=O)[O-]", "product": "O=C([CH]C1CC1)C[N+](=O)[O-] + [H]", "bond_dissociation_enthalpy_ev": 3.755}
{"substituent": "chloro", "molecule": "O=C(CCl)C[N+](=O)[O-]", "product": "O=C([CH]Cl)C[N+](=O)[O-] + [H]", "bond_dissociation_enthalpy_ev": 3.891}
{"substituent": "formyl", "molecule": "O=CCC(=O)C[N+](=O)[O-]", "product": "O=C[CH]C(=O)C[N+](=O)[O-] + [H]", "bond_dissociation_enthalpy_ev": 3.946}
{"substituent": "isopropyl", "molecule": "CC(C)CC(=O)C[N+](=O)[O-]", "product": "CC(C)[CH]C(=O)C[N+](=O)[O-] + [H]", "bond_dissociation_enthalpy_ev": 3.958}
{"substituent": "acetyl", "molecule": "CC(=O)CC(=O)C[N+](=O)[O-]", "product": "CC(=O)[CH]C(=O)C[N+](=O)[O-] + [H]", "bond_dissociation_enthalpy_ev": 3.977}
{"substituent": "aminomethyl", "molecule": "NCCC(=O)C[N+](=O)[O-]", "product": "NC[CH]C(=O)C[N+](=O)[O-] + [H]", "bond_dissociation_enthalpy_ev": 4.038}
{"substituent": "hydroxymethyl", "molecule": "O=C(CCO)C[N+](=O)[O-]", "product": "O=C([CH]CO)C[N+](=O)[O-] + [H]", "bond_dissociation_enthalpy_ev": 4.054}
{"substituent": "H", "molecule": "CC(=O)C[N+](=O)[O-]", "product": "[CH2]C(=O)C[N+](=O)[O-] + [H]", "bond_dissociation_enthalpy_ev": 4.172}
{"substituent": "trifluoromethyl", "molecule": "O=C(C[N+](=O)[O-])CC(F)(F)F", "product": "O=C([CH]C(F)(F)F)C[N+](=O)[O-] + [H]", "bond_dissociation_enthalpy_ev": 4.280}

{"substituent": "silyl", "molecule": "[SiH3]C1C=CNC=C1", "product": "[SiH3]C1C=[C]NC=C1 + [H]", "bond_dissociation_enthalpy_ev": 4.785}
{"substituent": "benzyl", "molecule": "C1=CC(Cc2ccccc2)C=CN1", "product": "[C]1=CC(Cc2ccccc2)C=CN1 + [H]", "bond_dissociation_enthalpy_ev": 4.813}
{"substituent": "2-furyl", "molecule": "C1=CC(c2ccco2)C=CN1", "product": "[C]1=CC(c2ccco2)C=CN1 + [H]", "bond_dissociation_enthalpy_ev": 4.823}
{"substituent": "ethynyl", "molecule": "C#CC1C=CNC=C1", "product": "C#CC1C=[C]NC=C1 + [H]", "bond_dissociation_enthalpy_ev": 4.842}
{"substituent": "2-thienyl", "molecule": "C1=CC(c2cccs2)C=CN1", "product": "[C]1=CC(c2cccs2)C=CN1 + [H]", "bond_dissociation_enthalpy_ev": 4.845}
{"substituent": "vinyl", "molecule": "C=CC1C=CNC=C1", "product": "C=CC1C=[C]NC=C1 + [H]", "bond_dissociation_enthalpy_ev": 4.847}
{"substituent": "4-fluorophenyl", "molecule": "Fc1ccc(C2C=CNC=C2)cc1", "product": "Fc1ccc(C2C=[C]NC=C2)cc1 + [H]", "bond_dissociation_enthalpy_ev": 4.878}
{"substituent": "4-nitrophenyl", "molecule": "O=[N+]([O-])c1ccc(C2C=CNC=C2)cc1", "product": "O=[N+]([O-])c1ccc(C2C=[C]NC=C2)cc1 + [H]", "bond_dissociation_enthalpy_ev": 4.895}
{"substituent": "difluoromethyl", "molecule": "FC(F)C1C=CNC=C1", "product": "FC(F)C1C=[C]NC=C1 + [H]", "bond_dissociation_enthalpy_ev": 4.898}
{"substituent": "fluoro", "molecule": "FC1C=CNC=C1", "product": "FC1C=[C]NC=C1 + [H]", "bond_dissociation_enthalpy_ev": 4.903}
{"substituent": "nitro", "molecule": "O=[N+]([O-])C1C=CNC=C1", "product": "O=[N+]([O-])C1C=[C]NC=C1 + [H]", "bond_dissociation_enthalpy_ev": 4.905}
{"substituent": "bromo", "molecule": "BrC1C=CNC=C1", "product": "BrC1C=[C]NC=C1 + [H]", "bond_dissociation_enthalpy_ev": 4.922}

## Hydrolysis of the C(=O)-O bond with O

{"substituent": "methylsulfonyl", "molecule": "CS(=O)(=O)CNC(=O)OCO", "product": "CS(=O)(=O)CNC(=O)O + OCO", "reaction_enthalpy_ev": 0.156}
{"substituent": "amino", "molecule": "NCNC(=O)OCO", "product": "NCNC(=O)O + OCO", "reaction_enthalpy_ev": 0.158}
{"substituent": "carboxy", "molecule": "O=C(O)CNC(=O)OCO", "product": "O=C(O)CNC(=O)O + OCO", "reaction_enthalpy_ev": 0.159}
{"substituent": "acetyl", "molecule": "CC(=O)CNC(=O)OCO", "product": "CC(=O)CNC(=O)O + OCO", "reaction_enthalpy_ev": 0.159}
{"substituent": "trifluoromethyl", "molecule": "O=C(NCC(F)(F)F)OCO", "product": "O=C(O)NCC(F)(F)F + OCO", "reaction_enthalpy_ev": 0.160}
{"substituent": "chloro", "molecule": "O=C(NCCl)OCO", "product": "O=C(O)NCCl + OCO", "reaction_enthalpy_ev": 0.160}
{"substituent": "ethynyl", "molecule": "C#CCNC(=O)OCO", "product": "C#CCNC(=O)O + OCO", "reaction_enthalpy_ev": 0.161}
{"substituent": "H", "molecule": "CNC(=O)OCO", "product": "CNC(=O)O + OCO", "reaction_enthalpy_ev": 0.163}
{"substituent": "methyl", "molecule": "CCNC(=O)OCO", "product": "CCNC(=O)O + OCO", "reaction_enthalpy_ev": 0.164}
{"substituent": "methylthio", "molecule": "CSCNC(=O)OCO", "product": "CSCNC(=O)O + OCO", "reaction_enthalpy_ev": 0.168}
{"substituent": "tert-butyl", "molecule": "CC(C)(C)CNC(=O)OCO", "product": "CC(C)(C)CNC(=O)O + OCO", "reaction_enthalpy_ev": 0.169}
{"substituent": "vinyl", "molecule": "C=CCNC(=O)OCO", "product": "C=CCNC(=O)O + OCO", "reaction_enthalpy_ev": 0.171}